## Computed isomers (isolated molecules, 298.15 K)

### C3H7NO (±0.2 kcal/mol)

isomer    enthalpy above the lowest of these (kcal/mol)
CO/C=C\N  0.0
CON1CC1   44.7

### C10H12N2O2 (±0.2 kcal/mol)

isomer                             enthalpy above the lowest of these (kcal/mol)
COC(=O)[C@@H]1N[C@H]1c1ccc(N)cc1   0.0
COC(=O)[C@@H]1N[C@@H]1c1ccc(N)cc1  3.1

### C7H14N2O (±0.5 kcal/mol)

isomer                  enthalpy above the lowest of these (kcal/mol)
CN1CCC[C@@H](C(N)=O)C1  0.0
C=CCCNC(=O)[C@@H](C)N   11.4
C=C(C)COC(=N)CCN        29.1

### C8H15NO2 (±0.2 kcal/mol)

isomer                  enthalpy above the lowest of these (kcal/mol)
C=C[C@@H](CO)OC/C=C/CN  0.0
C=C[C@@H](CO)OC/C=C\CN  0.5